# Computed isomers (isolated molecules, 298.15 K, machine-learned potential, ±1 kJ/mol)

## C9H15NO2S

isomer	enthalpy above the lowest of these (kJ/mol)
C=C[C@H](COC)S/C=C/NC(C)=O	19.8
C=C[C@H](COC)S/C=C\NC(C)=O	0.0

## C9H10FN

isomer	enthalpy above the lowest of these (kJ/mol)
C/C(=C/c1ccncc1)CF	1.6
C/C(=C\c1ccncc1)CF	0.0

## C7H13BBrF2NO4

isomer	enthalpy above the lowest of these (kJ/mol)
CN[C@@H]1[C@](Br)(C(F)(F)B(O)O)[C@@]1(CO)OC	3.4
CN[C@H]1[C@](CO)(OC)[C@]1(Br)C(F)(F)B(O)O	1.5
CN[C@H]1[C@@](CO)(OC)[C@@]1(Br)C(F)(F)B(O)O	0.3
CN[C@H]1[C@](Br)(C(F)(F)B(O)O)[C@@]1(CO)OC	0.0

## C5H9O7P

isomer	enthalpy above the lowest of these (kJ/mol)
O=C(O)[C@H]1CO[C@H](OP(=O)(O)O)C1	8.7
O=C(O)[C@H]1CO[C@@H](OP(=O)(O)O)C1	0.0

## C6H8N2O4

isomer	enthalpy above the lowest of these (kJ/mol)
C=C(CO/C=C\[N+](=O)[O-])C(N)=O	7.9
C=C(CO/C=C/[N+](=O)[O-])C(N)=O	0.0

## C4H8BrNO2

isomer	enthalpy above the lowest of these (kJ/mol)
O=NOCCCCBr	332.4
COC(=O)CNCBr	80.8
CN(CBr)C(=O)CO	80.0
COC(=O)C[C@H](N)Br	45.3
N[C@H](Br)CCC(=O)O	0.0

## C15H29N2O2PS

isomer	enthalpy above the lowest of these (kJ/mol)
CCO[C@H]1[C@H](C(=O)N[C@@H]2CCSC2)CCC[C@H]1[P@](C)CN	4.7
CCO[C@H]1[C@H](C(=O)N[C@H]2CCSC2)CCC[C@H]1[P@@](C)CN	4.4
CCO[C@H]1[C@H](C(=O)N[C@H]2CCSC2)CCC[C@@H]1[P@@](C)CN	4.3
CCO[C@H]1[C@H](C(=O)N[C@@H]2CCSC2)CCC[C@@H]1[P@](C)CN	0.0

## C14H15BrF3N3O2

isomer	enthalpy above the lowest of these (kJ/mol)
O/N=C\c1cc(/N=C\N2CCC(OC(F)(F)F)CC2)ccc1Br	32.5
O/N=C/c1cc(/N=C\N2CCC(OC(F)(F)F)CC2)ccc1Br	22.2
O/N=C\c1cc(/N=C/N2CCC(OC(F)(F)F)CC2)ccc1Br	11.2
O/N=C/c1cc(/N=C/N2CCC(OC(F)(F)F)CC2)ccc1Br	0.0